**Computed conformers (isolated molecules, atoms numbered as in the SMILES, hydrogens last, ±0.1 kcal/mol)**

**CC(=O)/C=C/CN(C)C**

{"conformer": "1", "shape": "C1-C2-C4-C5 -1°; C4-C5-C6-N7 127°; C5-C6-N7-C8 -69°", "delta_e_kcal_per_mol": 0.00}
{"conformer": "2", "shape": "C1-C2-C4-C5 0°; C4-C5-C6-N7 -13°; C5-C6-N7-C8 -76°", "delta_e_kcal_per_mol": 0.72}
{"conformer": "3", "shape": "C1-C2-C4-C5 179°; C4-C5-C6-N7 -13°; C5-C6-N7-C8 -76°", "delta_e_kcal_per_mol": 0.83}
{"conformer": "4", "shape": "C1-C2-C4-C5 -180°; C4-C5-C6-N7 132°; C5-C6-N7-C8 -66°", "delta_e_kcal_per_mol": 0.87}
{"conformer": "5", "shape": "C1-C2-C4-C5 1°; C4-C5-C6-N7 117°; C5-C6-N7-C8 -62°", "delta_e_kcal_per_mol": 1.62}

**O=C(OCF)[C@@H](O)Cl**

{"conformer": "1", "shape": "O1-C2-O3-C4 -1°; C2-O3-C4-F5 84°; O1-C2-C6-O7 -21°; C2-C6-O7-H12 31°; hydrogen bond O7-H···O1 2.19 Å", "delta_e_kcal_per_mol": 0.00}
{"conformer": "2", "shape": "O1-C2-O3-C4 -3°; C2-O3-C4-F5 -178°; O1-C2-C6-O7 -22°; C2-C6-O7-H12 31°; hydrogen bond O7-H···O1 2.19 Å", "delta_e_kcal_per_mol": 1.56}
{"conformer": "3", "shape": "O1-C2-O3-C4 -1°; C2-O3-C4-F5 -85°; O1-C2-C6-O7 140°; C2-C6-O7-H12 47°", "delta_e_kcal_per_mol": 1.79}
{"conformer": "4", "shape": "O1-C2-O3-C4 1°; C2-O3-C4-F5 -176°; O1-C2-C6-O7 145°; C2-C6-O7-H12 47°", "delta_e_kcal_per_mol": 3.22}
{"conformer": "5", "shape": "O1-C2-O3-C4 176°; C2-O3-C4-F5 -71°; O1-C2-C6-O7 -19°; C2-C6-O7-H12 27°; hydrogen bond O7-H···O1 2.09 Å", "delta_e_kcal_per_mol": 4.82}

**CC#CC[C@@H](O)NC(C)=O**

{"conformer": "1", "shape": "C3-C4-C5-O6 -176°; C4-C5-O6-H17 179°; C4-C5-N7-C8 -178°; C5-N7-C8-C9 -174°; hydrogen bond O6-H···O10 2.05 Å", "delta_e_kcal_per_mol": 0.00}
{"conformer": "2", "shape": "C3-C4-C5-O6 -176°; C4-C5-O6-H17 179°; C4-C5-N7-C8 -178°; C5-N7-C8-C9 -173°; hydrogen bond O6-H···O10 2.05 Å", "delta_e_kcal_per_mol": 0.05}
{"conformer": "3", "shape": "C3-C4-C5-O6 175°; C4-C5-O6-H17 71°; C4-C5-N7-C8 -71°; C5-N7-C8-C9 174°; hydrogen bond O6-H···O10 1.99 Å", "delta_e_kcal_per_mol": 1.59}
{"conformer": "4", "shape": "C3-C4-C5-O6 -52°; C4-C5-O6-H17 37°; C4-C5-N7-C8 75°; C5-N7-C8-C9 174°", "delta_e_kcal_per_mol": 2.60}
{"conformer": "5", "shape": "C3-C4-C5-O6 -64°; C4-C5-O6-H17 56°; C4-C5-N7-C8 169°; C5-N7-C8-C9 -18°", "delta_e_kcal_per_mol": 2.97}

**C#CCC(O)(O)CCC(C)=O**

{"conformer": "1", "shape": "C2-C3-C4-O5 -175°; C3-C4-O5-H15 -163°; C3-C4-O6-H16 -66°; C3-C4-C7-C8 -154°; C4-C7-C8-C9 -64°; hydrogen bond O5-H···O11 1.83 Å", "delta_e_kcal_per_mol": 0.00}
{"conformer": "2", "shape": "C2-C3-C4-O5 -58°; C3-C4-O5-H15 60°; C3-C4-O6-H16 162°; C3-C4-C7-C8 156°; C4-C7-C8-C9 70°; hydrogen bond O6-H···O11 1.81 Å", "delta_e_kcal_per_mol": 0.05}
{"conformer": "3", "shape": "C2-C3-C4-O5 -63°; C3-C4-O5-H15 -164°; C3-C4-O6-H16 -59°; C3-C4-C7-C8 -152°; C4-C7-C8-C9 -65°; hydrogen bond O5-H···O11 1.83 Å", "delta_e_kcal_per_mol": 0.07}
{"conformer": "4", "shape": "C2-C3-C4-O5 172°; C3-C4-O5-H15 77°; C3-C4-O6-H16 159°; C3-C4-C7-C8 157°; C4-C7-C8-C9 71°; hydrogen bond O6-H···O11 1.79 Å", "delta_e_kcal_per_mol": 0.44}
{"conformer": "5", "shape": "C2-C3-C4-O5 -56°; C3-C4-O5-H15 56°; C3-C4-O6-H16 167°; C3-C4-C7-C8 -74°; C4-C7-C8-C9 -82°; hydrogen bond O6-H···O11 2.08 Å", "delta_e_kcal_per_mol": 1.36}

**NC(=O)c1c(C(=O)O)c(C(F)(F)F)c(Br)c2n[nH]nc12**

{"conformer": "1", "shape": "H21-N1-C2-O3 175°; N1-C2-C4-C5 -171°; C4-C5-C6-O7 88°; C5-C6-O8-H23 178°; C5-C9-C10-F11 121°; hydrogen bond N1-H···N19 2.03 Å", "delta_e_kcal_per_mol": 0.00}
{"conformer": "2", "shape": "H21-N1-C2-O3 -165°; N1-C2-C4-C5 152°; C4-C5-C6-O7 -116°; C5-C6-O8-H23 -25°; C5-C9-C10-F11 134°; hydrogen bond N1-H···N19 2.10 Å; hydrogen bond O8-H···O3 1.68 Å", "delta_e_kcal_per_mol": 2.32}
{"conformer": "3", "shape": "H21-N1-C2-O3 4°; N1-C2-C4-C5 57°; C4-C5-C6-O7 -88°; C5-C6-O8-H23 -178°; C5-C9-C10-F11 121°; hydrogen bond N1-H···O7 2.28 Å", "delta_e_kcal_per_mol": 3.04}

**CS[C@@H]1C[C@@H]2[C@@H](C[C@H]1[C@H](O)C(=O)O)C[C@@]2(O)Br**

{"conformer": "1", "shape": "C1-S2-C3-C4 -59°; C7-C8-C9-O10 70°; C8-C9-O10-H30 -126°; C8-C9-C11-O12 123°; C9-C11-O13-H31 -180°; S2 on C3 axial; C15 on C5 equatorial; C14 on C6 equatorial; C9 on C8 axial; hydrogen bond O10-H···O12 2.05 Å", "delta_e_kcal_per_mol": 0.00}
{"conformer": "2", "shape": "C1-S2-C3-C4 -69°; C7-C8-C9-O10 -27°; C8-C9-O10-H30 -108°; C8-C9-C11-O12 109°; C9-C11-O13-H31 178°; S2 on C3 axial; C15 on C5 equatorial; C14 on C6 equatorial; C9 on C8 axial; hydrogen bond O10-H···O12 2.03 Å", "delta_e_kcal_per_mol": 0.55}
{"conformer": "3", "shape": "C1-S2-C3-C4 -62°; C7-C8-C9-O10 66°; C8-C9-O10-H30 -127°; C8-C9-C11-O12 123°; C9-C11-O13-H31 -179°; hydrogen bond O10-H···O12 2.06 Å", "delta_e_kcal_per_mol": 0.94}
{"conformer": "4", "shape": "C1-S2-C3-C4 -67°; C7-C8-C9-O10 -47°; C8-C9-O10-H30 -74°; C8-C9-C11-O12 -92°; C9-C11-O13-H31 -179°; S2 on C3 axial; C15 on C5 equatorial; C14 on C6 equatorial; C9 on C8 axial", "delta_e_kcal_per_mol": 1.57}
{"conformer": "5", "shape": "C1-S2-C3-C4 -156°; C7-C8-C9-O10 -55°; C8-C9-O10-H30 -70°; C8-C9-C11-O12 -99°; C9-C11-O13-H31 180°; S2 on C3 axial; C15 on C5 equatorial; C14 on C6 equatorial; C9 on C8 axial", "delta_e_kcal_per_mol": 1.86}